## Isomers (computed, gas phase, 298.15 K)

### C9H18OSi (±0.5 kcal/mol)

isomer: ΔH relative to the lowest isomer listed (kcal/mol)
CC#CC[C@H](CO)[Si](C)(C)C: 0.0
C1CC(CO[SiH2]C2CCC2)C1: 3.1

### C11H12N2O2 (±0.2 kcal/mol)

COc1ccc(/C=C/C=N/C(N)=O)cc1: 0.0
COc1ccc(/C=C/C=N\C(N)=O)cc1: 3.2
COc1ccc(/C=C\C=N\C(N)=O)cc1: 3.3
COc1ccc(/C=C\C=N/C(N)=O)cc1: 6.8

### C7H10N4O (±0.2 kcal/mol)

CC(C)c1nnncc1/C=N/O: 0.0
CC(C)c1nnncc1/C=N\O: 1.9

### C15H21BClNO4 (±0.3 kcal/mol)

COC(=O)c1ccc2c(c1)[C@H]([C@@](C)(CCl)B(O)O)[C@@H](CN)C2: 0.0
COC(=O)c1ccc2c(c1)[C@H]([C@](C)(CCl)B(O)O)[C@@H](CN)C2: 5.6
COC(=O)c1ccc2c(c1)[C@H]([C@@](C)(CCl)B(O)O)[C@H](CN)C2: 9.5
COC(=O)c1ccc2c(c1)[C@H]([C@](C)(CCl)B(O)O)[C@H](CN)C2: 12.2

### C9H8N4OS (±0.7 kcal/mol)

O=C(Nc1ccccc1)Nc1csnn1: 0.0
CSc1cc2c(C(N)=O)nccc2nn1: 5.4
CC(=O)c1ccc(Nc2nnns2)cc1: 24.1
c1cc(CS[C@H]2Cc3nnncc32)on1: 105.3

### C5H7NO2S (±0.19 kcal/mol)

CS(=O)(=O)C/C=C\C#N: 0.0
CS(=O)(=O)C/C=C/C#N: 1.6

### C14H25N3S (±0.3 kcal/mol)

C=C[C@]1(/C=C/[C@@]2(N)CCS[C@@H](C)CN2)CCNC1: 0.0
C=C[C@]1(/C=C/[C@]2(N)CCS[C@@H](C)CN2)CCNC1: 0.4
C=C[C@]1(/C=C/[C@@]2(N)CCS[C@H](C)CN2)CCNC1: 1.2
C=C[C@]1(/C=C\[C@@]2(N)CCS[C@H](C)CN2)CCNC1: 5.3

### C17H32N4 (±0.9 kcal/mol)

C1CN[C@H](C[C@H]2CCC[C@]34NCCC[C@H]3CNC[C@@H]4N2)C1: 0.0
C1CC(N[C@H]2NCC[C@H]3CN[C@@H]4NCCC[C@H]4CC[C@@H]32)C1: 13.7